# Reaction thermochemistry, computed (isolated molecules, 298.15 K, ±3 kJ/mol)

| reaction | reaction enthalpy (kJ/mol) | Gibbs energy of reaction (kJ/mol) | log10 K |
| --- | --- | --- | --- |
| N#Cc1nc(Cl)cs1 + O = NC(=O)c1nc(Cl)cs1 | -112.4 | -65.4 | 11.5 |
| N#Cc1nc(Cl)cs1 + O[N+](=O)[O-] = N#Cc1nc(Cl)c([N+](=O)[O-])s1 + O | -74.9 | -69.6 | 12.2 |
| CC(=O)c1ccc2nc(C(C)(C)C)[nH]c2c1 + CN = CN=C(C)c1ccc2nc(C(C)(C)C)[nH]c2c1 + O | 4.5 | 10.3 | -1.8 |
| CC(=O)c1ccc2nc(C(C)(C)C)[nH]c2c1 + C = CC + CC(C)(C)c1nc2ccc(C=O)cc2[nH]1 | 35.1 | 31.7 | -5.5 |
| CC(O)C(O)C(=O)O + C = CC(C)O + O=C(O)CO | 30.7 | 19.1 | -3.4 |
| CC(O)C(O)C(=O)O + CO = COC(=O)C(O)C(C)O + O | -22.8 | -18.1 | 3.2 |